Deprotonation enthalpies of CN(C)N1CCOC(O)C1, computed (gas phase, 298.15 K, ±2 kJ/mol)

ion formed: atom, deprotonation enthalpy (kJ/mol)
CN(C)N1CCOC([O-])C1: O, 1524